Calculated positions (Å), relaxed positions (Å), forces (eV/Å, ±0.009) and work on the way back, half of force times distance (eV), distorted molecules. Atoms in the order of the SMILES, hydrogens last

Cc1ccc([C@@H]2C=C[C@@H](C(N)=O)C=C2)cc1

C1: at (-1.16, -4.18, 2.89); relaxed (-1.01, -4.07, 3.01); force (6.49, 9.92, 6.51); work (1.42)
C2: at (-0.85, -2.99, 2.05); relaxed (-0.85, -2.98, 1.99); force (-1.98, -1.92, -3.46); work (0.09)
C3: at (-1.53, -2.97, 0.77); relaxed (-1.51, -3.04, 0.77); force (1.31, -1.27, 1.23); work (0.06)
C4: at (-1.34, -1.98, -0.19); relaxed (-1.39, -2.01, -0.16); force (-2.30, -0.45, -1.25); work (0.05)
C5: at (-0.59, -0.89, 0.09); relaxed (-0.60, -0.90, 0.10); force (0.43, -1.96, 2.31); work (0.02)
C6: at (-0.39, 0.27, -0.85); relaxed (-0.44, 0.22, -0.91); force (-4.74, -2.95, 1.22); work (0.16)
C7: at (0.84, 0.26, -1.33); relaxed (0.97, 0.28, -1.40); force (13.10, -0.30, -5.48); work (1.04)
C8: at (1.81, 1.28, -1.39); relaxed (1.75, 1.37, -1.33); force (-5.78, 1.32, 3.19); work (0.33)
C9: at (1.43, 2.66, -0.72); relaxed (1.29, 2.68, -0.77); force (-8.84, -3.09, -7.46); work (0.77)
C10: at (1.32, 3.96, -1.66); relaxed (1.35, 3.84, -1.78); force (0.01, -7.81, -3.83); work (0.70)
N11: at (1.16, 3.60, -3.01); relaxed (1.22, 3.48, -3.08); force (-0.36, -3.65, 2.83); work (0.11)
O12: at (1.54, 5.02, -1.33); relaxed (1.48, 4.99, -1.41); force (0.87, 6.63, 2.70); work (-0.23)
C13: at (-0.01, 2.60, -0.07); relaxed (-0.12, 2.62, -0.25); force (-0.20, -1.63, -3.34); work (0.30)
C14: at (-0.82, 1.53, -0.41); relaxed (-0.89, 1.53, -0.33); force (-1.07, 4.21, 4.18); work (0.20)
C15: at (0.05, -1.09, 1.34); relaxed (0.07, -0.84, 1.33); force (3.55, 9.82, -3.11); work (1.28)
C16: at (0.08, -1.98, 2.29); relaxed (-0.05, -1.86, 2.25); force (-2.03, -2.52, 2.71); work (-0.07)
H17: at (-0.08, -4.19, 3.52); relaxed (-0.10, -4.19, 3.61); force (-2.34, -0.87, -1.44); work (-0.04)
H18: at (-1.67, -3.78, 3.76); relaxed (-1.82, -3.85, 3.70); force (-1.20, -0.67, 0.01); work (0.11)
H19: at (-1.32, -5.05, 2.60); relaxed (-1.23, -5.02, 2.54); force (-2.05, -7.85, -3.26); work (-0.11)
H20: at (-2.05, -3.91, 0.50); relaxed (-2.13, -3.90, 0.54); force (-0.08, 0.86, 0.20); work (0.01)
H21: at (-1.96, -2.01, -1.11); relaxed (-1.91, -2.08, -1.11); force (0.55, -0.21, 0.41); work (0.02)
H22: at (-1.00, -0.03, -1.68); relaxed (-1.10, -0.03, -1.75); force (-0.91, -0.16, -0.63); work (0.07)
H23: at (1.40, -0.68, -1.91); relaxed (1.38, -0.63, -1.81); force (-2.25, 1.84, 1.71); work (0.15)
H24: at (2.76, 1.37, -1.74); relaxed (2.77, 1.32, -1.68); force (2.49, -1.07, -1.41); work (0.00)
H25: at (1.97, 3.00, -0.07); relaxed (1.95, 3.00, 0.03); force (7.13, 3.31, 7.71); work (0.31)
H26: at (0.91, 2.65, -3.26); relaxed (1.01, 2.53, -3.33); force (0.20, 0.10, 0.86); work (-0.03)
H27: at (1.10, 4.09, -3.81); relaxed (1.13, 4.21, -3.76); force (-0.10, 3.32, -2.48); work (0.14)
H28: at (-0.56, 3.53, 0.06); relaxed (-0.51, 3.53, 0.19); force (0.47, 0.07, 0.84); work (0.07)
H29: at (-1.81, 1.56, 0.09); relaxed (-1.90, 1.57, 0.07); force (0.41, 0.02, -0.92); work (-0.01)
H30: at (0.69, -0.06, 1.55); relaxed (0.70, 0.02, 1.55); force (-1.22, -2.53, -0.14); work (-0.11)
H31: at (0.46, -1.73, 3.28); relaxed (0.48, -1.80, 3.20); force (0.41, -0.49, -0.42); work (0.04)

Sum of the work: 6.84 eV. Energy above the relaxed shape: 6.92 eV

CC#C[C@@H]1CC[C@H](B(O)O)CC1

C1: at (2.95, 2.99, -1.59); relaxed (2.96, 2.94, -1.60); force (0.08, -1.28, -0.82); work (0.04)
C2: at (1.72, 2.21, -1.39); relaxed (1.70, 2.23, -1.41); force (-0.94, 0.22, -0.21); work (0.01)
C3: at (0.65, 1.63, -1.27); relaxed (0.65, 1.65, -1.26); force (1.27, 0.80, -0.15); work (0.01)
C4: at (-0.59, 0.93, -1.06); relaxed (-0.60, 0.92, -1.05); force (-0.05, -1.24, 0.71); work (0.01)
C5: at (-0.99, 0.96, 0.43); relaxed (-1.02, 0.96, 0.44); force (-1.16, 0.38, 0.50); work (0.02)
C6: at (-1.90, -0.23, 0.80); relaxed (-1.89, -0.24, 0.78); force (1.02, -0.37, -1.17); work (0.02)
C7: at (-1.06, -1.53, 0.76); relaxed (-1.05, -1.53, 0.71); force (-0.02, -0.47, -2.20); work (0.05)
B8: at (-0.44, -1.95, 2.11); relaxed (-0.44, -1.95, 2.10); force (0.30, 0.27, 0.02); work (0.00)
O9: at (-1.14, -1.66, 3.22); relaxed (-1.13, -1.69, 3.25); force (0.27, -0.43, 2.16); work (0.04)
O10: at (0.78, -2.56, 2.26); relaxed (0.76, -2.59, 2.24); force (0.16, -0.19, -0.62); work (0.01)
C11: at (0.04, -1.43, -0.40); relaxed (0.01, -1.44, -0.41); force (-1.23, -1.51, 0.08); work (0.03)
C12: at (-0.48, -0.55, -1.52); relaxed (-0.48, -0.54, -1.54); force (0.16, 0.62, -0.12); work (0.00)
H13: at (3.26, 3.39, -0.65); relaxed (3.30, 3.38, -0.66); force (0.37, 0.40, 0.60); work (0.00)
H14: at (2.89, 3.78, -2.34); relaxed (2.84, 3.75, -2.32); force (-0.40, -0.08, 0.21); work (0.01)
H15: at (3.70, 2.28, -1.96); relaxed (3.73, 2.27, -1.96); force (0.07, 0.38, 0.25); work (0.00)
H16: at (-1.37, 1.39, -1.62); relaxed (-1.38, 1.41, -1.64); force (-0.45, 0.38, -0.47); work (0.01)
H17: at (-1.54, 1.90, 0.63); relaxed (-1.53, 1.90, 0.64); force (0.53, -0.31, 0.05); work (0.00)
H18: at (-0.11, 0.91, 1.05); relaxed (-0.12, 0.96, 1.06); force (0.21, 0.22, 0.13); work (0.01)
H19: at (-2.74, -0.25, 0.11); relaxed (-2.73, -0.28, 0.08); force (0.01, -0.21, -0.22); work (0.01)
H20: at (-2.33, -0.16, 1.76); relaxed (-2.32, -0.12, 1.78); force (-0.39, 0.52, 1.25); work (0.02)
H21: at (-1.74, -2.37, 0.46); relaxed (-1.74, -2.35, 0.45); force (0.43, 0.59, 0.25); work (0.00)
H22: at (-0.68, -1.98, 4.03); relaxed (-0.67, -2.01, 4.02); force (-0.69, 0.45, -1.06); work (0.00)
H23: at (1.18, -2.68, 1.40); relaxed (1.22, -2.71, 1.40); force (0.02, -0.04, 0.43); work (0.00)
H24: at (0.96, -1.02, -0.01); relaxed (0.94, -1.01, -0.03); force (0.42, 0.24, 0.08); work (0.00)
H25: at (0.25, -2.47, -0.79); relaxed (0.25, -2.43, -0.79); force (-0.12, 1.10, 0.41); work (0.02)
H26: at (0.17, -0.56, -2.39); relaxed (0.19, -0.58, -2.40); force (0.33, -0.20, -0.28); work (0.01)
H27: at (-1.45, -0.87, -1.88); relaxed (-1.46, -0.89, -1.88); force (-0.20, -0.25, 0.18); work (0.00)

Sum of the work: 0.33 eV. Energy above the relaxed shape: 0.33 eV

Nc1ccc([C@H]2C[C@@H]2/C=C/[SiH3])cc1

N1: at (-2.37, 4.33, 1.49); relaxed (-2.37, 4.33, 1.49); force (0.01, -0.03, -0.03); work (0.00)
C2: at (-1.90, 3.06, 1.13); relaxed (-1.90, 3.06, 1.13); force (-0.02, 0.04, 0.01); work (0.00)
C3: at (-2.03, 2.59, -0.18); relaxed (-2.03, 2.59, -0.18); force (-0.01, 0.03, -0.04); work (0.00)
C4: at (-1.51, 1.36, -0.55); relaxed (-1.51, 1.36, -0.55); force (0.00, -0.01, -0.04); work (0.00)
C5: at (-0.85, 0.54, 0.38); relaxed (-0.85, 0.54, 0.38); force (-0.13, -0.14, -0.06); work (0.00)
C6: at (-0.29, -0.78, 0.01); relaxed (-0.29, -0.78, 0.01); force (0.01, -0.82, -0.37); work (0.00)
C7: at (-0.89, -1.71, -1.07); relaxed (-0.89, -1.62, -1.08); force (-0.29, 6.27, -0.97); work (0.29)
C8: at (0.45, -0.96, -1.29); relaxed (0.45, -0.96, -1.29); force (-0.44, -0.75, 0.36); work (0.00)
C9: at (1.67, -1.80, -1.39); relaxed (1.67, -1.80, -1.39); force (0.08, 0.12, 0.05); work (0.00)
C10: at (2.38, -2.32, -0.38); relaxed (2.38, -2.32, -0.38); force (0.02, -0.03, -0.01); work (0.00)
Si11: at (3.85, -3.41, -0.66); relaxed (3.85, -3.41, -0.66); force (-0.01, -0.01, 0.01); work (0.00)
C12: at (-0.74, 1.02, 1.68); relaxed (-0.74, 1.02, 1.68); force (-0.01, -0.02, 0.01); work (0.00)
C13: at (-1.25, 2.25, 2.06); relaxed (-1.25, 2.25, 2.06); force (0.02, 0.00, 0.04); work (0.00)
H14: at (-3.13, 4.66, 0.91); relaxed (-3.13, 4.66, 0.91); force (0.01, 0.00, 0.00); work (0.00)
H15: at (-2.59, 4.42, 2.46); relaxed (-2.59, 4.42, 2.46); force (0.00, 0.00, 0.02); work (0.00)
H16: at (-2.53, 3.21, -0.92); relaxed (-2.53, 3.21, -0.92); force (0.01, -0.01, 0.01); work (0.00)
H17: at (-1.63, 1.03, -1.57); relaxed (-1.63, 1.03, -1.57); force (0.00, 0.00, 0.01); work (0.00)
H18: at (0.11, -1.33, 0.86); relaxed (0.11, -1.33, 0.86); force (0.11, 0.10, 0.04); work (0.00)
H19: at (-0.89, -2.69, -0.94); relaxed (-0.89, -2.69, -0.94); force (0.08, -3.74, 0.53); work (0.00)
H20: at (-1.74, -1.22, -1.61); relaxed (-1.74, -1.22, -1.61); force (0.76, -0.90, 0.55); work (0.00)
H21: at (0.44, -0.10, -1.94); relaxed (0.44, -0.10, -1.94); force (-0.18, -0.11, -0.10); work (0.00)
H22: at (1.98, -2.02, -2.41); relaxed (1.98, -2.02, -2.41); force (-0.01, 0.00, 0.00); work (0.00)
H23: at (2.07, -2.08, 0.63); relaxed (2.07, -2.08, 0.63); force (0.00, 0.01, 0.01); work (0.00)
H24: at (3.63, -4.75, -0.08); relaxed (3.63, -4.75, -0.08); force (0.01, 0.00, 0.00); work (0.00)
H25: at (5.05, -2.84, -0.02); relaxed (5.05, -2.84, -0.02); force (0.00, 0.00, 0.00); work (0.00)
H26: at (4.07, -3.54, -2.11); relaxed (4.07, -3.54, -2.11); force (0.00, 0.00, 0.00); work (0.00)
H27: at (-0.23, 0.41, 2.42); relaxed (-0.23, 0.41, 2.42); force (0.00, 0.00, -0.01); work (0.00)
H28: at (-1.14, 2.59, 3.08); relaxed (-1.14, 2.59, 3.08); force (0.00, -0.01, -0.02); work (0.00)

Sum of the work: 0.29 eV. Energy above the relaxed shape: 0.26 eV

O=P(O)(O)OC[C@H](O)CC(F)(F)F

O1: at (0.53, 2.63, 0.92); relaxed (0.65, 2.55, 0.77); force (2.96, -1.54, -2.44); work (0.42)
P2: at (1.75, 1.83, 0.44); relaxed (1.76, 1.63, 0.53); force (-8.85, -6.00, 0.42); work (0.57)
O3: at (2.96, 2.06, 1.14); relaxed (3.10, 2.04, 1.23); force (7.69, 4.32, 8.26); work (0.87)
O4: at (2.28, 1.47, -1.01); relaxed (2.15, 1.45, -0.99); force (-2.19, 3.26, -1.26); work (0.10)
O5: at (1.59, 0.05, 0.93); relaxed (1.57, 0.16, 1.01); force (0.99, 6.31, 0.98); work (0.38)
C6: at (0.60, -0.75, 0.44); relaxed (0.59, -0.74, 0.45); force (-2.97, 3.09, 1.67); work (0.04)
C7: at (-0.81, -0.24, 0.25); relaxed (-0.77, -0.09, 0.22); force (0.83, 8.43, 0.40); work (0.64)
O8: at (-1.42, 0.61, 1.48); relaxed (-1.23, 0.55, 1.39); force (4.96, 1.17, -2.92); work (0.57)
C9: at (-1.96, -0.96, 0.00); relaxed (-1.83, -1.12, -0.13); force (10.90, -13.79, 0.28); work (1.79)
C10: at (-1.65, -1.83, -1.38); relaxed (-1.61, -1.88, -1.41); force (-2.71, -1.70, 2.89); work (-0.06)
F11: at (-0.64, -2.65, -1.31); relaxed (-0.59, -2.75, -1.31); force (1.16, -3.84, 2.94); work (0.22)
F12: at (-1.27, -1.24, -2.37); relaxed (-1.32, -1.06, -2.44); force (1.26, 7.18, -6.52); work (0.84)
F13: at (-2.78, -2.46, -1.88); relaxed (-2.69, -2.58, -1.75); force (0.17, -0.52, 1.77); work (0.15)
H14: at (2.99, 2.56, 2.13); relaxed (2.94, 2.64, 1.97); force (-0.45, -2.26, -4.36); work (0.27)
H15: at (1.87, 2.23, -1.55); relaxed (1.96, 2.23, -1.51); force (1.07, -1.60, 0.09); work (0.05)
H16: at (0.43, -1.38, 1.18); relaxed (0.50, -1.54, 1.18); force (0.20, -4.61, 2.80); work (0.38)
H17: at (0.96, -0.89, -0.44); relaxed (1.00, -1.13, -0.48); force (1.39, -3.11, -5.50); work (0.51)
H18: at (-0.73, 0.51, -0.65); relaxed (-0.69, 0.63, -0.60); force (-0.15, -0.60, 1.60); work (0.00)
H19: at (-0.66, 1.36, 1.30); relaxed (-0.78, 1.40, 1.43); force (-2.92, -1.62, 1.49); work (0.24)
H20: at (-2.72, -0.63, -0.30); relaxed (-2.78, -0.59, -0.23); force (-11.61, 5.73, -2.69); work (0.37)
H21: at (-1.85, -1.93, 0.61); relaxed (-1.94, -1.84, 0.68); force (-1.74, 1.70, 0.11); work (0.16)

Sum of the work: 8.52 eV. Energy above the relaxed shape: 8.59 eV